# Isomers, calculated (isolated molecules, 298.15 K)

## C9H16N6S (±0.011 eV)

isomer: enthalpy above the lowest of these (eV)
- C1NC[C@H]2C[C@@H](Nc3nnsn3)CC[C@@H]2N1: 0.244
- C1NC[C@H]2C[C@H](Nc3nnsn3)CC[C@@H]2N1: 0.000
- C1NC[C@H]2C[C@@H](Nc3nnsn3)CC[C@H]2N1: 0.311
- C1NC[C@H]2C[C@H](Nc3nnsn3)CC[C@H]2N1: 0.100

## C3H7N3O4 (±0.02 eV)

- NCNC(=O)CO[N+](=O)[O-]: 1.605
- NCOC(=O)CN[N+](=O)[O-]: 0.954
- NCNC(=O)OC[N+](=O)[O-]: 0.214
- O=C(NCO)NC[N+](=O)[O-]: 0.000
- O=[N+]([O-])CCCN[N+](=O)[O-]: 3.744
- NC(C[N+](=O)[O-])C[N+](=O)[O-]: 3.341
- N[C@H](O)C(=O)NC[N+](=O)[O-]: 0.131
- NCOC(=O)NC[N+](=O)[O-]: 0.049

## C8H7F3N4O3 (±0.012 eV)

- CO/C(C)=C(\C=O)C(=O)n1nnc(C(F)(F)F)n1: 0.045
- CO/C(C)=C(/C=O)C(=O)n1nnc(C(F)(F)F)n1: 0.000

## C9H14N2O2 (±0.02 eV)

- Nc1ccc(C[C@](N)(O)CO)cc1: 0.108
- CC(=O)[C@]12CC[C@H]1[C@H](C(N)=O)[C@@H]2N: 1.234
- COC(=O)c1cc(C(C)(C)C)n[nH]1: 0.397
- CC(=O)Nc1cc(C(C)(C)C)on1: 0.970
- C=C[C@H]1C[C@@]2(C(=O)O)CCN[C@H]2N1: 0.662
- CC(C)(C)c1cc(CC(=O)O)n[nH]1: 0.000
- CC(=O)NN1C[C@H](C2CC2)CC1=O: 1.253
- N#C[C@H]1CC[C@]2(CN)[C@H](O)CO[C@H]12: 0.936

## C7H6N6O (±0.03 eV)

- O=C(Cn1ccnn1)c1cncnn1: 1.590
- O=C(Nc1nn[nH]n1)c1cccnc1: 0.000

## C9H17N3O4 (±0.011 eV)

- CN[C@](C)(O[C@H]1CCC[C@H]1[N+](=O)[O-])C(N)=O: 0.000
- CN[C@](C)(O[C@@H]1CCC[C@@H]1[N+](=O)[O-])C(N)=O: 0.052
- CN[C@](C)(O[C@H]1CCC[C@@H]1[N+](=O)[O-])C(N)=O: 0.002
- CN[C@](C)(O[C@@H]1CCC[C@H]1[N+](=O)[O-])C(N)=O: 0.009

## C10H8N2O5 (±0.012 eV)

- O=C(O)[C@@H]1NC(=O)[C@@H]1c1ccc([N+](=O)[O-])cc1: 0.004
- O=C(O)[C@H]1NC(=O)[C@@H]1c1ccc([N+](=O)[O-])cc1: 0.000

## C6H10O (±0.014 eV)

- C1CO[C@H]2C[C@H]2C1: 0.367
- C[C@@H]1C[C@H](C=O)C1: 0.000
- C1C[C@H]2CC[C@H]2O1: 0.208